Acidities (calculated, isolated molecules, 298.15 K, from a machine-learned potential, ±3 kJ/mol)

CN(C)c1ccc2cccc(C(=O)O)c2c1:

ion formed: atom; deprotonation enthalpy (kJ/mol)
CN(C)c1ccc2cccc(C(=O)[O-])c2c1: O; 1418

CN(C)c1ccc2cccc(CN)c2c1:

CN(C)c1ccc2cccc(C[NH-])c2c1: N; 1620

CN(C)c1ccc2cccc(CO)c2c1:

CN(C)c1ccc2cccc(C[O-])c2c1: O; 1540

CN(C)c1ccc2cccc(N)c2c1:

CN(C)c1ccc2cccc([NH-])c2c1: N; 1508